Calculated proton affinities (isolated molecules, 298.15 K, from a machine-learned potential, ±0.02 eV)

**CC(=O)CSSCCF**

ion formed        atom  proton affinity (eV)
CC(=[OH+])CSSCCF  O     9.066
CC(=O)CS[SH+]CCF  S     8.587
CC(=O)C[SH+]SCCF  S     8.505

**CC(=O)NCSSCN**

ion formed         atom  proton affinity (eV)
CC(=O)NCSSC[NH3+]  N     10.031

**CCCSSCC(=O)O**

ion formed         atom  proton affinity (eV)
CCCSSCC(O)=[OH+]   O     8.676
CCC[SH+]SCC(=O)O   S     8.632
CCCS[SH+]CC(=O)O   S     8.391
CCCSSCC(=O)[OH2+]  O     7.941

**CCCSSCC(F)F**

ion formed       atom  proton affinity (eV)
CCC[SH+]SCC(F)F  S     8.421
CCCS[SH+]CC(F)F  S     8.202

**CCCSSCCC#N**

ion formed      atom  proton affinity (eV)
CCC[SH+]SCCC#N  S     8.507
CCCSSCCC#[NH+]  N     8.376
CCCS[SH+]CCC#N  S     8.100

**CCSSC**

ion formed  atom  proton affinity (eV)
CC[SH+]SC   S     8.436
CCS[SH+]C   S     8.408